Reaction thermochemistry (computed, gas phase, 298.15 K, from a machine-learned potential, ±3 kJ/mol)

reaction	type	heat of reaction (kJ/mol)	Gibbs energy of reaction (kJ/mol)	log10 K
COC(=O)CC#CCBr + Cl = COC(=O)CC#CCCl + Br	exchange of bromine for chlorine	11.7	11.0	-1.9